## Computed bonds broken and formed (isolated molecules, 298.15 K, bond dissociation enthalpies in kcal/mol, ±0.4 kcal/mol)

CCSCCO + hydrogen, [H][H] → ethane, CC + OCCS; broken C-S in CCSCCO 73.2, H-H in hydrogen, [H][H] 104.1; formed C-H in ethane, CC 101.0, S-H in OCCS 87.3; ΔH 177.3 - 188.3 = -11.0 kcal/mol